Enthalpies of isomers (computed, gas phase, 298.15 K):

**C12H13NO (±0.2 kcal/mol)**

isomer	ΔH relative to the lowest isomer listed (kcal/mol)
NC(=O)c1cccc(/C=C/C2CC2)c1	0.0
NC(=O)c1cccc(/C=C\C2CC2)c1	0.1

**C6H16N2Si (±0.19 kcal/mol)**

isomer	ΔH relative to the lowest isomer listed (kcal/mol)
C/N=C(\N)C[Si](C)(C)C	0.0
C/N=C(/N)C[Si](C)(C)C	0.5

**C5H9NS2 (±0.4 kcal/mol)**

isomer	ΔH relative to the lowest isomer listed (kcal/mol)
C1N[C@@H]2SCC[C@@H]2S1	0.0
C1C[C@@H]2NCS[C@@H]2S1	0.6
CCCSSCC#N	1.1
C1C[C@@H]2SCS[C@@H]2N1	3.3
N[C@@H]1C[C@@H]2SC[C@@H]2S1	7.2
CSC[C@@H](C#N)SC	8.8
CS/C=C/C=N/SC	24.9
C#CCCSSCN	35.4

**C7H12O2 (±0.19 kcal/mol)**

isomer	ΔH relative to the lowest isomer listed (kcal/mol)
O[C@@H]1C[C@@H](C2CC2)CO1	0.0
O[C@@H]1C[C@H](C2CC2)CO1	0.4

**C9H10O (±0.2 kcal/mol)**

isomer	ΔH relative to the lowest isomer listed (kcal/mol)
C#C/C=C/OC(C=C)C=C	0.0
C#C/C=C\OC(C=C)C=C	0.0

**C15H13NO2 (±0.3 kcal/mol)**

isomer	ΔH relative to the lowest isomer listed (kcal/mol)
C=C/C=C(\CC(C)=O)C(=O)c1ccc(C#N)cc1	0.0
C=C/C=C(/CC(C)=O)C(=O)c1ccc(C#N)cc1	1.2

**C13H17N5O2 (±0.3 kcal/mol)**

isomer	ΔH relative to the lowest isomer listed (kcal/mol)
c1nc(CN[C@@]23NCCC[C@@H]2c2ncoc2CN3)co1	0.0
c1nc(CN[C@@]23NCCC[C@H]2c2ncoc2CN3)co1	1.1

**C5H6N2OS (±0.4 kcal/mol)**

isomer	ΔH relative to the lowest isomer listed (kcal/mol)
Cc1nc(C(N)=O)cs1	0.0
Cc1csc(C(N)=O)n1	0.9
CC(=O)Nc1nccs1	7.7
CC(=O)Nc1cscn1	7.8
CSc1ccnc(O)n1	11.5
CC(=O)c1csc(N)n1	14.4
CC(=O)c1nc(N)cs1	15.6
NCc1nc(C=O)cs1	27.9
NCc1csc(C=O)n1	28.3
CSc1ccc(O)nn1	38.5
OCc1ccc(S)nn1	46.9
COc1ccc(S)nn1	49.6